Calculated isomers (gas phase, 298.15 K):

**C5H7F2NO2 (±1.9 kJ/mol)**

isomer: enthalpy above the lowest of these (kJ/mol)
- NC(=O)C[C@H](C=O)C(F)F: 0.0
- CO[C@](O)(C#N)CC(F)F: 104.2
- O=C1N[C@H](CO)[C@H]1C(F)F: 73.9

**C11H6F3NO (±3 kJ/mol)**

- O=Cc1ccc2ccc(C(F)(F)F)nc2c1: 6.2
- O=Cc1ccc2ccc(C(F)(F)F)cc2n1: 0.0

**C12H13NO2 (±1 kJ/mol)**

- C#CC/C(Cc1ccc(OC)cc1)=N/O: 0.0
- C#CC/C(Cc1ccc(OC)cc1)=N\O: 0.1